**Computed bonds broken and formed (gas phase, 298.15 K, bond dissociation enthalpies in kcal/mol, ±0.6 kcal/mol)**

C=C(C)C1CCC(C(F)(F)F)C1=O + Br (hydrogen bromide) → C=C(C)C1CCC(Br)C1=O + FC(F)F (fluoroform); broken C-C in C=C(C)C1CCC(C(F)(F)F)C1=O 89.1, Br-H in Br (hydrogen bromide) 87.2; formed C-Br in C=C(C)C1CCC(Br)C1=O 60.9, C-H in FC(F)F (fluoroform) 106.6; ΔH 176.3 - 167.5 = 8.8 kcal/mol